**Calculated bond lengths and angles of CC(C)c1cccc(/C=C/N)c1 (gas phase, atoms numbered as in the SMILES, hydrogens last)**

bond,length (Å)
C1-C2,1.527
C2-C3,1.528
C2-C4,1.511
C4:C5,1.398
C5:C6,1.388
C6:C7,1.390
C7:C8,1.397
C8-C9,1.463
C9=C10,1.341
C10-N11,1.391
C8:C12,1.402
C12:C4,1.390

angle,value (degrees)
C1-C2-C3,110.6
C1-C2-C4,111.7
C3-C2-C4,111.3
C2-C4-C5,120.9
C2-C4-C12,120.3
C5-C4-C12,118.8
C4-C5-C6,120.1
C5-C6-C7,120.4
C6-C7-C8,120.7
C7-C8-C9,119.2
C7-C8-C12,117.9
C9-C8-C12,122.9
C8-C9-C10,125.1
C9-C10-N11,125.3